Heats of reaction, computed (isolated molecules, 298.15 K, ±3 kJ/mol):

reaction,type,ΔH (kJ/mol)
BrCC=Cc1cccc(-c2ccccc2)c1 + Cl = ClC(CBr)Cc1cccc(-c2ccccc2)c1,addition of hydrogen chloride to the C=C bond,-56.2
CC(=O)N(C)CC1CC1 + [H][H] = CCCCN(C)C(C)=O,opening of the three-membered ring with hydrogen,-151.2
CSN1CCOC(C2CC2)C1 + [H][H] = CCCC1CN(SC)CCO1,opening of the three-membered ring with hydrogen,-152.1
C#CCOC(=O)c1cccc(C(N)=O)c1 + O = C#CCO + NC(=O)c1cccc(C(=O)O)c1,hydrolysis of the C(=O)-O bond,13.7
C=CCC(=O)c1cccc(C(C)(C)C)c1 + [H][H] = CCCC(=O)c1cccc(C(C)(C)C)c1,hydrogenation of the C=C bond,-130.1
CC(=O)n1ccnc1C(=O)F + NO = CC(=NO)n1ccnc1C(=O)F + O,oxime formation,-28.2
N#Cc1ccc(C2CC2Cc2ccccc2)cc1 + ClCl = N#Cc1ccc(C2(Cl)CC2Cc2ccccc2)cc1 + Cl,chlorination of a saturated carbon,-116.8
C=Cc1ccc2ccc(C(N)=O)nc2c1 + C = C=Cc1ccc2ccc(C)nc2c1 + NC=O,exchange of groups with methane,44.8
C=CCOCSC + Cl = CSCOCCCCl,addition of hydrogen chloride to the C=C bond,-60.7
OB(O)C1C=CCOO1 + ClCl = OB(O)C1(Cl)C=CCOO1 + Cl,chlorination of a saturated carbon,-131.2
O=S(=O)(O)OCc1ccc(C(F)(F)F)cc1 + O[N+](=O)[O-] = O=[N+]([O-])c1cc(C(F)(F)F)ccc1COS(=O)(=O)O + O,nitration of the aromatic ring with nitric acid,-110.2
C[Si](C)(C)CPC=O + NO = C[Si](C)(C)CPC=NO + O,oxime formation,-55.3